# Enthalpies of isomers (calculated, gas phase, 298.15 K)

## C18H33N (±0.013 eV)

| isomer | ΔH relative to the lowest isomer listed (eV) |
| --- | --- |
| C1CCC[C@@H]2CC(C[C@@H]3CCCNCC3)C[C@H]2CC1 | 0.000 |
| C1CCC[C@H]2C[C@@H](C[C@@H]3CCCNCC3)C[C@H]2CC1 | 0.051 |
| C1CCC[C@@H]2CC(C[C@H]3CCCNCC3)C[C@H]2CC1 | 0.080 |
| C1CCC[C@H]2C[C@H](C[C@@H]3CCCNCC3)C[C@H]2CC1 | 0.110 |

## C6H11NO2S (±0.009 eV)

| isomer | ΔH relative to the lowest isomer listed (eV) |
| --- | --- |
| C/N=C(\CC(C)=O)[S@@](C)=O | 0.000 |
| C/N=C(/CC(C)=O)[S@@](C)=O | 0.023 |

## C7H17N3O (±0.02 eV)

| isomer | ΔH relative to the lowest isomer listed (eV) |
| --- | --- |
| CC(C)(C)CNC(=O)C(N)N | 0.000 |
| CCCNC(=O)[C@@H](N)N(C)C | 0.679 |
| CC[C@@H](N)C(=O)NCN(C)C | 0.732 |
| CCN[C@@]1(NN)CC[C@H]1CO | 2.722 |
| CN(C)[C@@H]1CNCC[C@H]1NO | 3.013 |

## C7H12O2S (±0.009 eV)

| isomer | ΔH relative to the lowest isomer listed (eV) |
| --- | --- |
| C=C[C@@H](CC(C)=O)[S@@](C)=O | 0.000 |
| C=C[C@@H](CC(C)=O)[S@](C)=O | 0.009 |

## C17H17NO2 (±0.04 eV)

| isomer | ΔH relative to the lowest isomer listed (eV) |
| --- | --- |
| O=C(Oc1ccccc1)c1ccc2c(n1)CCCCC2 | 0.000 |
| C=Cc1cc(CCc2ncccc2C=O)ccc1OC | 1.558 |

## C10H9F2N3 (±0.03 eV)

| isomer | ΔH relative to the lowest isomer listed (eV) |
| --- | --- |
| Cc1ccc2nc(NC(F)F)cnc2c1 | 0.000 |
| N#C[C@@]1(C(F)F)CCNc2ccncc21 | 0.753 |
| NNC(F)(F)c1ccc2ncccc2c1 | 0.906 |

## C5H10BNO4 (±0.009 eV)

| isomer | ΔH relative to the lowest isomer listed (eV) |
| --- | --- |
| CC(=O)C/C(CB(O)O)=N\O | 0.000 |
| CC(=O)C/C(CB(O)O)=N/O | 0.003 |

## C10H10F3NO (±0.03 eV)

| isomer | ΔH relative to the lowest isomer listed (eV) |
| --- | --- |
| C/N=C(/COC(F)(F)F)c1ccccc1 | 0.000 |
| Cc1ccc([C@@H](CC(F)(F)F)N=O)cc1 | 1.309 |
| O=N[C@@H](Cc1ccccc1)CC(F)(F)F | 1.333 |
| C[C@@H](Cc1ccc(C(F)(F)F)cc1)N=O | 1.353 |
| CC[C@@H](N=O)c1ccc(C(F)(F)F)cc1 | 1.405 |